## Bonds broken and formed (calculated, isolated molecules, 298.15 K, bond dissociation enthalpies in kJ/mol, ±2 kJ/mol)

CC(=O)CC1CNC1=O + C → CC(=O)CC1C(=O)NC1C + [H][H]; broken C-H in CC(=O)CC1CNC1=O 411, C-H in C 438; formed C-C in CC(=O)CC1C(=O)NC1C 380, H-H in [H][H] 435; ΔH 849 - 815 = 34 kJ/mol

C=CCSCCl + Br → C=CCSC(Cl)Br + [H][H]; broken C-H in C=CCSCCl 392, Br-H in Br 365; formed C-Br in C=CCSC(Cl)Br 246, H-H in [H][H] 435; ΔH 757 - 681 = 76 kJ/mol

C=NC(=O)CNC(C)=O + Br → CC(=O)Br + C=NC(=O)CN; broken C-N in C=NC(=O)CNC(C)=O 405, Br-H in Br 365; formed C-Br in CC(=O)Br 290, N-H in C=NC(=O)CN 418; ΔH 770 - 708 = 62 kJ/mol

OCNCF + Cl → OCNCCl + F; broken C-F in OCNCF 473, Cl-H in Cl 431; formed C-Cl in OCNCCl 343, F-H in F 570; ΔH 904 - 913 = -9 kJ/mol